Calculated conformers (gas phase, atoms numbered as in the SMILES, hydrogens last, ±0.4 kJ/mol)

COC(=O)c1cccnc1S[C@](C)(C1CNCNC1)[Si](C)(C)C

| conformer | shape | relative energy (kJ/mol) |
| --- | --- | --- |
| 1 | C1-O2-C3-O4 6°; O2-C3-C5-C6 -118°; N9-C10-S11-C12 -53°; C10-S11-C12-C13 61°; S11-C12-C14-C15 -56°; C12 on C14 equatorial | 0.0 |
| 2 | C1-O2-C3-O4 1°; O2-C3-C5-C6 11°; N9-C10-S11-C12 -12°; C10-S11-C12-C13 180°; S11-C12-C14-C15 -105°; C12 on C14 equatorial | 16.4 |
| 3 | C1-O2-C3-O4 0°; O2-C3-C5-C6 2°; N9-C10-S11-C12 0°; C10-S11-C12-C13 67°; S11-C12-C14-C15 -160° | 16.9 |
| 4 | C1-O2-C3-O4 1°; O2-C3-C5-C6 9°; N9-C10-S11-C12 -6°; C10-S11-C12-C13 62°; S11-C12-C14-C15 173° | 19.8 |
| 5 | C1-O2-C3-O4 4°; O2-C3-C5-C6 -120°; N9-C10-S11-C12 -82°; C10-S11-C12-C13 49°; S11-C12-C14-C15 170°; hydrogen bond N18-H···O4 2.24 Å | 23.8 |

N#Cc1ccc(NO)c(B(O)O)c1

| conformer | shape | relative energy (kJ/mol) |
| --- | --- | --- |
| 1 | C5-C6-N7-O8 -26°; C6-N7-O8-H17 121°; C6-C9-B10-O11 161°; C9-B10-O11-H18 -6°; C9-B10-O12-H19 -179°; hydrogen bond N7-H···O12 2.01 Å | 0.0 |
| 2 | C5-C6-N7-O8 28°; C6-N7-O8-H17 -121°; C6-C9-B10-O11 7°; C9-B10-O11-H18 179°; C9-B10-O12-H19 -178°; hydrogen bond N7-H···O11 2.01 Å | 8.7 |
| 3 | C5-C6-N7-O8 -134°; C6-N7-O8-H17 -101°; C6-C9-B10-O11 -167°; C9-B10-O11-H18 -176°; C9-B10-O12-H19 173°; hydrogen bond O8-H···O12 1.96 Å | 20.4 |

Nc1cnc(Cc2ccccc2)cn1

| conformer | shape | relative energy (kJ/mol) |
| --- | --- | --- |
| 1 | H15-N1-C2-C3 164°; N4-C5-C6-C7 -87°; C5-C6-C7-C8 62° | 0.0 |
| 2 | H15-N1-C2-C3 -164°; N4-C5-C6-C7 73°; C5-C6-C7-C8 -83° | 0.1 |
| 3 | H15-N1-C2-C3 -164°; N4-C5-C6-C7 -77°; C5-C6-C7-C8 79° | 0.2 |
| 4 | H15-N1-C2-C3 -164°; N4-C5-C6-C7 -126°; C5-C6-C7-C8 -121° | 1.7 |

N#CCNC(=O)c1cccc(N)c1

| conformer | shape | relative energy (kJ/mol) |
| --- | --- | --- |
| 1 | C2-C3-N4-C5 86°; C3-N4-C5-O6 8°; N4-C5-C7-C8 -21°; C10-C11-N12-H20 159° | 0.0 |
| 2 | C2-C3-N4-C5 176°; C3-N4-C5-O6 -5°; N4-C5-C7-C8 22°; C10-C11-N12-H20 158° | 0.2 |
| 3 | C2-C3-N4-C5 121°; C3-N4-C5-O6 2°; N4-C5-C7-C8 -154°; C10-C11-N12-H20 -27° | 2.6 |
| 4 | C2-C3-N4-C5 -110°; C3-N4-C5-O6 -156°; N4-C5-C7-C8 -136°; C10-C11-N12-H20 158° | 17.3 |
| 5 | C2-C3-N4-C5 -116°; C3-N4-C5-O6 -157°; N4-C5-C7-C8 42°; C10-C11-N12-H20 -159° | 18.8 |

Cc1c(P(C)C)cnn1[C@H](C)CCCO

| conformer | shape | relative energy (kJ/mol) |
| --- | --- | --- |
| 1 | C2-C3-P4-C5 -121°; N8-N9-C10-C11 -136°; N9-C10-C12-C13 -49°; C10-C12-C13-C14 -72°; C12-C13-C14-O15 58°; hydrogen bond O15-H···N8 2.01 Å | 0.0 |
| 2 | C2-C3-P4-C5 -130°; N8-N9-C10-C11 63°; N9-C10-C12-C13 -58°; C10-C12-C13-C14 178°; C12-C13-C14-O15 64° | 3.7 |
| 3 | C2-C3-P4-C5 -117°; N8-N9-C10-C11 62°; N9-C10-C12-C13 -60°; C10-C12-C13-C14 83°; C12-C13-C14-O15 175° | 5.5 |
| 4 | C2-C3-P4-C5 -134°; N8-N9-C10-C11 61°; N9-C10-C12-C13 -58°; C10-C12-C13-C14 -176°; C12-C13-C14-O15 -62° | 6.3 |
| 5 | C2-C3-P4-C5 -126°; N8-N9-C10-C11 55°; N9-C10-C12-C13 -175°; C10-C12-C13-C14 171°; C12-C13-C14-O15 -63° | 10.6 |

N#CCC(=N)c1ccccc1

| conformer | shape | relative energy (kJ/mol) |
| --- | --- | --- |
| 1 | C2-C3-C4-N5 -129°; C3-C4-C6-C7 -154° | 0.0 |
| 2 | C2-C3-C4-N5 -102°; C3-C4-C6-C7 -29° | 1.4 |
| 3 | C2-C3-C4-N5 113°; C3-C4-C6-C7 -2° | 2.2 |